## Bond dissociation enthalpies (calculated, isolated molecules, 298.15 K, some bonds left out, from a machine-learned potential, ±1.9 kJ/mol)

### Sc1cc(Cl)[nH]n1

bond	radicals formed	bond dissociation enthalpy (kJ/mol)
C-H	Sc1[c]c(Cl)[nH]n1 + hydrogen atom, [H]	511.8
C-Cl	Sc1c[c][nH]n1 + chlorine atom, [Cl]	419.9
N-H	SC1=N[N]C(Cl)=C1 + hydrogen atom, [H]	401.0
C-S	sulfanyl radical, [SH] + Clc1c[c]n[nH]1	384.5
S-H	[S]c1cc(Cl)[nH]n1 + hydrogen atom, [H]	340.1

### O=C(O)CN1CC1O

bond	radicals formed	bond dissociation enthalpy (kJ/mol)
O-H	[O]C(=O)CN1CC1O + hydrogen atom, [H]	464.2
C-O	O=[C]CN1CC1O + hydroxyl radical, [OH]	459.7
C-H	O=C(O)CN1[CH]C1O + hydrogen atom, [H]	441.8
C-O	O=C(O)CN1[CH]C1 + hydroxyl radical, [OH]	437.2
C-H	O=C(O)CN1C[C]1O + hydrogen atom, [H]	424.6
C-C	O=[C]O + [CH2]N1CC1O	365.6
C-H	O=C(O)[CH]N1CC1O + hydrogen atom, [H]	348.9
C-N	[CH2]C(=O)O + OC1C[N]1	322.0

### CC(C)CPF

bond	radicals formed	bond dissociation enthalpy (kJ/mol)
F-P	CC(C)C[PH] + fluorine atom, [F]	486.8
C-H	[CH2]C(C)CPF + hydrogen atom, [H]	426.4
C-H	CC(C)[CH]PF + hydrogen atom, [H]	404.5
C-H	C[C](C)CPF + hydrogen atom, [H]	395.8
C-C	methyl radical, [CH3] + C[CH]CPF	360.9
C-C	isopropyl radical, C[CH]C + [CH2]PF	350.9
P-H	CC(C)C[P]F + hydrogen atom, [H]	325.3
C-P	[CH2]C(C)C + F[PH]	303.5

### CC(C)CC(=O)C=CO

bond	radicals formed	bond dissociation enthalpy (kJ/mol)
C-O	[CH]=CC(=O)CC(C)C + hydroxyl radical, [OH]	499.2
C-H	CC(C)CC(=O)[C]=CO + hydrogen atom, [H]	485.8
C-C	CC(C)C[C]=O + [CH]=CO	449.0
C-H	[CH2]C(C)CC(=O)C=CO + hydrogen atom, [H]	425.8
C-H	C[C](C)CC(=O)C=CO + hydrogen atom, [H]	403.7
O-H	CC(C)CC(=O)C=C[O] + hydrogen atom, [H]	394.7
C-H	CC(C)[CH]C(=O)C=CO + hydrogen atom, [H]	382.3
C-C	[CH2]C(C)C + O=[C]C=CO	370.2
C-C	methyl radical, [CH3] + C[CH]CC(=O)C=CO	370.1
C-C	isopropyl radical, C[CH]C + [CH2]C(=O)C=CO	343.6

### O=C(OCF)C(O)Br

bond	radicals formed	bond dissociation enthalpy (kJ/mol)
C-F	[CH2]OC(=O)C(O)Br + fluorine atom, [F]	480.0
O-H	[O]C(Br)C(=O)OCF + hydrogen atom, [H]	465.1
C-H	O=C(O[CH]F)C(O)Br + hydrogen atom, [H]	428.1
C-O	O=[C]C(O)Br + [O]CF	401.0
C-O	O=C([CH]Br)OCF + hydroxyl radical, [OH]	380.9
C-H	O=C(OCF)[C](O)Br + hydrogen atom, [H]	376.0
C-C	O=[C]OCF + O[CH]Br	368.8
C-Br	O=C([CH]O)OCF + bromine atom, [Br]	227.7

### Nc1cnc(CO)nc1

bond	radicals formed	bond dissociation enthalpy (kJ/mol)
O-H	Nc1cnc(C[O])nc1 + hydrogen atom, [H]	454.5
C-H	Nc1[c]nc(CO)nc1 + hydrogen atom, [H]	443.2
C-N	amino radical, [NH2] + OCc1nc[c]cn1	440.9
C-C	Nc1cn[c]nc1 + [CH2]O	421.5
N-H	[NH]c1cnc(CO)nc1 + hydrogen atom, [H]	384.7
C-O	[CH2]c1ncc(N)cn1 + hydroxyl radical, [OH]	353.1
C-H	Nc1cnc([CH]O)nc1 + hydrogen atom, [H]	336.0

### COC1CC(O)CO1

bond	radicals formed	bond dissociation enthalpy (kJ/mol)
O-H	COC1CC([O])CO1 + hydrogen atom, [H]	451.1
C-H	COC1[CH]C(O)CO1 + hydrogen atom, [H]	429.2
C-H	[CH2]OC1CC(O)CO1 + hydrogen atom, [H]	414.0
C-H	COC1C[C](O)CO1 + hydrogen atom, [H]	411.2
C-H	CO[C]1CC(O)CO1 + hydrogen atom, [H]	410.6
C-O	COC1C[CH]CO1 + hydroxyl radical, [OH]	401.8
C-H	COC1CC(O)[CH]O1 + hydrogen atom, [H]	398.0
C-O	methoxy radical, C[O] + OC1C[CH]OC1	381.3
C-O	methyl radical, [CH3] + [O]C1CC(O)CO1	359.0

### O=C(C=CO)CC(F)F

bond	radicals formed	bond dissociation enthalpy (kJ/mol)
C-F	O=C(C=CO)C[CH]F + fluorine atom, [F]	504.6
C-O	[CH]=CC(=O)CC(F)F + hydroxyl radical, [OH]	498.8
C-H	O=C([C]=CO)CC(F)F + hydrogen atom, [H]	488.2
C-C	O=[C]CC(F)F + [CH]=CO	455.2
C-H	O=C(C=CO)C[C](F)F + hydrogen atom, [H]	427.3
C-H	O=C([CH]C(F)F)C=CO + hydrogen atom, [H]	400.6
O-H	[O]C=CC(=O)CC(F)F + hydrogen atom, [H]	398.3
C-C	O=[C]C=CO + [CH2]C(F)F	371.4
C-C	[CH2]C(=O)C=CO + F[CH]F	368.7